Heats of reaction (calculated, isolated molecules, 298.15 K, from a machine-learned potential, ±0.9 kcal/mol):

| reaction | reaction enthalpy (kcal/mol) | ΔG (kcal/mol) |
| --- | --- | --- |
| CC1CC1C=Nc1ccc(C(F)F)cn1 + [H][H] = CC(C)CC=Nc1ccc(C(F)F)cn1 | -34.1 | -26.2 |
| CC1CC1C=Nc1ccc(C(F)F)cn1 + O[N+](=O)[O-] = CC1CC1C=Nc1ncc(C(F)F)cc1[N+](=O)[O-] + O | -24.3 | -22.8 |
| CC1CC1C=Nc1ccc(C(F)F)cn1 + O[N+](=O)[O-] = CC1CC1C=Nc1ccc(C(F)F)c([N+](=O)[O-])n1 + O | -25.5 | -23.6 |
| CC1CC1C=Nc1ccc(C(F)F)cn1 + ClCl = CC1CC1C=Nc1cc(Cl)c(C(F)F)cn1 + Cl | -28.2 | -27.5 |